## Computed proton affinities of CC(=O)NC1CCCN1 (gas phase, 298.15 K, machine-learned potential, ±0.5 kcal/mol)

| ion formed | atom | proton affinity (kcal/mol) |
| --- | --- | --- |
| CC(=O)NC1CCC[NH2+]1 | N | 230.9 |
| CC(=[OH+])NC1CCCN1 | O | 227.9 |